## Bonds broken and formed, calculated (gas phase, 298.15 K, bond dissociation enthalpies in kJ/mol, ±2 kJ/mol)

CC(C)c1ccncc1 + OO (hydrogen peroxide) → Oc1ccncc1 + CC(C)O (2-propanol); broken C-C in CC(C)c1ccncc1 421.5, O-O in OO (hydrogen peroxide) 209.5; formed C-O in Oc1ccncc1 470.1, C-O in CC(C)O (2-propanol) 398.9; ΔH 631.0 - 869.0 = -238.0 kJ/mol